Computed conformers (gas phase, atoms numbered as in the SMILES, hydrogens last, machine-learned potential, ±0.1 kcal/mol):

CC(C)(C)c1cnc(F)cn1

conformer: shape, relative energy (kcal/mol)
1: C1-C2-C5-C6 0°, 0.00
2: C1-C2-C5-C6 180°, 1.03

Cc1ccc(C[P@H]C(C)C)cc1

1: C4-C5-C6-P7 -103°; C5-C6-P7-C8 49°; C6-P7-C8-C9 -163°, 0.00
2: C4-C5-C6-P7 -101°; C5-C6-P7-C8 49°; C6-P7-C8-C9 75°, 0.01
3: C4-C5-C6-P7 -74°; C5-C6-P7-C8 -70°; C6-P7-C8-C9 -56°, 0.93
4: C4-C5-C6-P7 111°; C5-C6-P7-C8 -70°; C6-P7-C8-C9 -149°, 1.07
5: C4-C5-C6-P7 86°; C5-C6-P7-C8 164°; C6-P7-C8-C9 74°, 1.12

CCc1ncccc1CF

1: C1-C2-C3-N4 -85°; C7-C8-C9-F10 4°, 0.00
2: C1-C2-C3-N4 0°; C7-C8-C9-F10 0°, 0.22
3: C1-C2-C3-N4 -13°; C7-C8-C9-F10 -114°, 0.52

N#CCCOC(=O)CB(O)O

1: C2-C3-C4-O5 -175°; C3-C4-O5-C6 -80°; C4-O5-C6-O7 0°; O5-C6-C8-B9 -145°; C6-C8-B9-O10 -23°; hydrogen bond O10-H···O7 1.96 Å, 0.00
2: C2-C3-C4-O5 -55°; C3-C4-O5-C6 -79°; C4-O5-C6-O7 1°; O5-C6-C8-B9 -71°; C6-C8-B9-O10 -148°, 0.94
3: C2-C3-C4-O5 57°; C3-C4-O5-C6 -175°; C4-O5-C6-O7 -2°; O5-C6-C8-B9 -68°; C6-C8-B9-O10 36°, 1.47

CC1(C)CCC[C@H]([N+](=O)[O-])C1

1: C6-C7-N8-O9 -60°; C1 on C2 axial; C3 on C2 equatorial; N8 on C7 equatorial, 0.00
2: C6-C7-N8-O9 4°; C1 on C2 axial; C3 on C2 equatorial; N8 on C7 axial, 1.15
3: C6-C7-N8-O9 -65°, 5.07

C=CC[C@H]1N[C@H]1C(=C)C

1: C1-C2-C3-C4 119°; C2-C3-C4-N5 77°; N5-C6-C7-C8 -15°, 0.00
2: C1-C2-C3-C4 5°; C2-C3-C4-N5 -162°; N5-C6-C7-C8 -8°, 0.15
3: C1-C2-C3-C4 -117°; C2-C3-C4-N5 -158°; N5-C6-C7-C8 -6°, 0.17
4: C1-C2-C3-C4 -114°; C2-C3-C4-N5 82°; N5-C6-C7-C8 -12°, 0.80
5: C1-C2-C3-C4 119°; C2-C3-C4-N5 78°; N5-C6-C7-C8 129°, 1.76